Geometry of O=C(CC1CC1)/N=C/c1ccncc1, C11H12N2O, calculated (isolated molecules, Å, at the energy minimum):

26
C11H12N2O
O -1.4138 2.6379 0.3193
C -0.4773 1.9430 0.6351
C 0.9264 2.4507 0.8356
C 1.9179 1.6720 0.0058
C 3.1055 2.3821 -0.5710
C 1.9815 1.9422 -1.4714
N -0.6195 0.5549 0.8915
C -1.2174 -0.1190 -0.0096
C -1.4812 -1.5555 0.1360
C -2.1196 -2.2478 -0.8873
C -2.3646 -3.6074 -0.7255
N -2.0210 -4.2931 0.3649
C -1.4077 -3.6151 1.3435
C -1.1153 -2.2617 1.2808
H 0.9345 3.5041 0.5602
H 1.1733 2.3675 1.8960
H 2.0696 0.6469 0.3132
H 4.0386 1.8440 -0.6290
H 3.2002 3.4388 -0.3696
H 1.3273 2.7085 -1.8620
H 2.1617 1.1125 -2.1372
H -1.5612 0.3534 -0.9332
H -2.4229 -1.7411 -1.7936
H -2.8591 -4.1703 -1.5061
H -1.1391 -4.1914 2.2188
H -0.6170 -1.7560 2.0946

Rotational constants (GHz): 1.450, 0.309, 0.292